Reaction thermochemistry, computed (isolated molecules, 298.15 K, machine-learned potential, ±4 kJ/mol):

| reaction | type | ΔH (kJ/mol) |
| --- | --- | --- |
| C=CC(C#CC)OC(=O)Cc1ccc(C)cc1 + nitric acid, O[N+](=O)[O-] = C=CC(C#CC)OC(=O)Cc1ccc(C)c([N+](=O)[O-])c1 + water, O | nitration of the aromatic ring with nitric acid | -125.5 |
| C=CC(C#CC)OC(=O)Cc1ccc(C)cc1 + nitric acid, O[N+](=O)[O-] = C=CC(C#CC)OC(=O)Cc1ccc(C)cc1[N+](=O)[O-] + water, O | nitration of the aromatic ring with nitric acid | -124.8 |
| C=CC(C#CC)OC(=O)Cc1ccco1 + chlorine, ClCl = C=CC(C#CC)OC(=O)Cc1cc(Cl)co1 + hydrogen chloride, Cl | chlorination of the aromatic ring | -110.6 |
| C=CC(C#CC)OC(=O)Cc1ccco1 + hydrogen, [H][H] = C=CC(C=CC)OC(=O)Cc1ccco1 | hydrogenation of the C#C bond to C=C | -176.2 |
| C=CC(C#N)OC(=O)COC(F)(F)F + water, O = CC(O)C(C#N)OC(=O)COC(F)(F)F | addition of water to the C=C bond | -61.0 |
| C=CC(C#N)OC(=O)COC(F)(F)F + 1,3-butadiene, C=CC=C = N#CC(OC(=O)COC(F)(F)F)C1CC=CCC1 | Diels-Alder reaction with 1,3-butadiene | -180.0 |
| C=CC(C#N)OC(C)=O + chlorine, ClCl = C=CC(Cl)(C#N)OC(C)=O + hydrogen chloride, Cl | chlorination of a saturated carbon | -97.1 |
| C=CC(C#N)OC(C)=O + water, O = C=CC(OC(C)=O)C(N)=O | addition of water to the C≡N bond | -90.5 |
| C=CC(C)OC(=O)Cc1ccc(C(F)(F)F)cc1 + hydrogen chloride, Cl = CC(CCCl)OC(=O)Cc1ccc(C(F)(F)F)cc1 | addition of hydrogen chloride to the C=C bond | -68.1 |
| C=CC(C)OC(=O)Cc1ccc(C(F)(F)F)cc1 + nitric acid, O[N+](=O)[O-] = C=CC(C)OC(=O)Cc1ccc(C(F)(F)F)cc1[N+](=O)[O-] + water, O | nitration of the aromatic ring with nitric acid | -115.4 |
| C=CC(C=C)OC(C)=O + water, O = C=CC(OC(C)=O)C(C)O | addition of water to the C=C bond | -58.3 |
| C=CC(C=C)OC(C)=O + hydrogen bromide, Br = C=CC(CCBr)OC(C)=O | addition of hydrogen bromide to the C=C bond | -75.0 |